Geometry, calculated (gas phase, Å, at the energy minimum)

37
C13H23N
H 1.497 2.272 0.671
C 0.220 -0.596 -1.917
C -1.649 -0.002 1.490
C -1.167 -2.145 0.295
H 0.649 2.441 -2.545
H 2.223 -0.190 -0.070
C 1.052 1.686 -1.871
H -2.664 -0.359 1.691
H -0.075 -2.275 2.153
H 1.221 -0.070 1.365
H -0.267 2.836 2.316
H 1.557 -2.540 -0.403
H 0.064 -3.697 1.145
C 0.423 2.340 0.474
C 1.242 0.329 -2.575
H -2.167 1.793 2.507
H -1.020 -0.371 2.301
H -2.011 -0.370 -0.570
H -2.196 1.970 0.762
C 0.036 -2.607 1.118
C 0.083 1.429 -0.696
C 0.093 -0.098 -0.461
H -0.928 1.671 -1.041
C 1.293 -0.545 0.384
C -1.639 1.517 1.594
H 0.228 3.369 0.142
H 0.492 -1.646 -2.001
C -1.223 -0.616 0.153
H 2.004 2.070 -1.502
C 1.347 -2.062 0.557
N -0.277 2.024 1.717
H 2.173 -2.327 1.219
H 1.098 0.394 -3.653
H -2.092 -2.499 0.757
H -0.753 -0.476 -2.402
H 2.252 -0.047 -2.412
H -1.119 -2.603 -0.696
SMILES: C1CC[C@]23CCC[C@@H]2CNCC[C@@H]3C1